Bond lengths and angles, calculated (isolated molecules, atoms numbered as in the SMILES, hydrogens last):

**N#CC(=O)C(=O)[N+](=O)[O-]**

{"bond": "N1#C2", "length_angstrom": 1.157}
{"bond": "C2-C3", "length_angstrom": 1.462}
{"bond": "C3=O4", "length_angstrom": 1.198}
{"bond": "C3-C5", "length_angstrom": 1.533}
{"bond": "C5=O6", "length_angstrom": 1.176}
{"bond": "C5-N7", "length_angstrom": 1.532}
{"bond": "N7=O8", "length_angstrom": 1.226}
{"bond": "N7-O9", "length_angstrom": 1.206}

{"angle": "N1-C2-C3", "value_degrees": 177.0}
{"angle": "C2-C3-O4", "value_degrees": 124.0}
{"angle": "C2-C3-C5", "value_degrees": 115.8}
{"angle": "O4-C3-C5", "value_degrees": 120.1}
{"angle": "C3-C5-O6", "value_degrees": 127.3}
{"angle": "C3-C5-N7", "value_degrees": 111.0}
{"angle": "O6-C5-N7", "value_degrees": 121.7}
{"angle": "C5-N7-O8", "value_degrees": 112.9}
{"angle": "C5-N7-O9", "value_degrees": 118.4}
{"angle": "O8-N7-O9", "value_degrees": 128.7}

**C#Cc1cnc(Cc2ccccc2)nc1**

{"bond": "C1#C2", "length_angstrom": 1.207}
{"bond": "C2-C3", "length_angstrom": 1.425}
{"bond": "C3:C4", "length_angstrom": 1.395}
{"bond": "C4:N5", "length_angstrom": 1.329}
{"bond": "N5:C6", "length_angstrom": 1.338}
{"bond": "C6-C7", "length_angstrom": 1.502}
{"bond": "C7-C8", "length_angstrom": 1.511}
{"bond": "C8:C9", "length_angstrom": 1.394}
{"bond": "C9:C10", "length_angstrom": 1.390}
{"bond": "C10:C11", "length_angstrom": 1.391}
{"bond": "C11:C12", "length_angstrom": 1.391}
{"bond": "C12:C13", "length_angstrom": 1.390}
{"bond": "C6:N14", "length_angstrom": 1.338}
{"bond": "N14:C15", "length_angstrom": 1.329}
{"bond": "C15:C3", "length_angstrom": 1.395}
{"bond": "C13:C8", "length_angstrom": 1.394}
{"bond": "C1-H16", "length_angstrom": 1.062}
{"bond": "C4-H17", "length_angstrom": 1.082}
{"bond": "C7-H18", "length_angstrom": 1.088}
{"bond": "C7-H19", "length_angstrom": 1.088}
{"bond": "C9-H20", "length_angstrom": 1.082}
{"bond": "C10-H21", "length_angstrom": 1.081}
{"bond": "C11-H22", "length_angstrom": 1.081}
{"bond": "C12-H23", "length_angstrom": 1.081}
{"bond": "C13-H24", "length_angstrom": 1.082}
{"bond": "C15-H25", "length_angstrom": 1.082}

{"angle": "C1-C2-C3", "value_degrees": 179.9}
{"angle": "C2-C3-C4", "value_degrees": 122.1}
{"angle": "C2-C3-C15", "value_degrees": 122.1}
{"angle": "C4-C3-C15", "value_degrees": 115.8}
{"angle": "C3-C4-N5", "value_degrees": 122.5}
{"angle": "C4-N5-C6", "value_degrees": 116.7}
{"angle": "N5-C6-C7", "value_degrees": 117.1}
{"angle": "N5-C6-N14", "value_degrees": 125.8}
{"angle": "C7-C6-N14", "value_degrees": 117.1}
{"angle": "C6-C7-C8", "value_degrees": 110.0}
{"angle": "C7-C8-C9", "value_degrees": 120.5}
{"angle": "C7-C8-C13", "value_degrees": 120.4}
{"angle": "C9-C8-C13", "value_degrees": 119.1}
{"angle": "C8-C9-C10", "value_degrees": 120.5}

**CC[C@@]1(N(C)[C@@H](O)C(=O)c2ccccc2)CC[C@@H](C)[C@@H](C(C)C)S1**

{"bond": "C1-C2", "length_angstrom": 1.524}
{"bond": "C2-C3", "length_angstrom": 1.544}
{"bond": "C3-N4", "length_angstrom": 1.479}
{"bond": "N4-C5", "length_angstrom": 1.463}
{"bond": "N4-C6", "length_angstrom": 1.446}
{"bond": "C6-O7", "length_angstrom": 1.409}
{"bond": "C6-C8", "length_angstrom": 1.537}
{"bond": "C8=O9", "length_angstrom": 1.218}
{"bond": "C8-C10", "length_angstrom": 1.483}
{"bond": "C10:C11", "length_angstrom": 1.395}
{"bond": "C11:C12", "length_angstrom": 1.391}
{"bond": "C12:C13", "length_angstrom": 1.390}
{"bond": "C13:C14", "length_angstrom": 1.393}
{"bond": "C14:C15", "length_angstrom": 1.387}
{"bond": "C3-C16", "length_angstrom": 1.531}
{"bond": "C16-C17", "length_angstrom": 1.526}
{"bond": "C17-C18", "length_angstrom": 1.531}
{"bond": "C18-C19", "length_angstrom": 1.527}
{"bond": "C18-C20", "length_angstrom": 1.534}
{"bond": "C20-C21", "length_angstrom": 1.540}
{"bond": "C21-C22", "length_angstrom": 1.527}
{"bond": "C21-C23", "length_angstrom": 1.525}
{"bond": "C20-S24", "length_angstrom": 1.818}
{"bond": "S24-C3", "length_angstrom": 1.842}
{"bond": "C15:C10", "length_angstrom": 1.397}
{"bond": "C1-H25", "length_angstrom": 1.089}
{"bond": "C1-H26", "length_angstrom": 1.086}
{"bond": "C1-H27", "length_angstrom": 1.090}
{"bond": "C2-H28", "length_angstrom": 1.091}
{"bond": "C2-H29", "length_angstrom": 1.092}
{"bond": "C5-H30", "length_angstrom": 1.091}
{"bond": "C5-H31", "length_angstrom": 1.085}
{"bond": "C5-H32", "length_angstrom": 1.089}
{"bond": "C6-H33", "length_angstrom": 1.091}
{"bond": "O7-H34", "length_angstrom": 0.968}
{"bond": "C11-H35", "length_angstrom": 1.082}
{"bond": "C12-H36", "length_angstrom": 1.081}
{"bond": "C13-H37", "length_angstrom": 1.081}
{"bond": "C14-H38", "length_angstrom": 1.080}
{"bond": "C15-H39", "length_angstrom": 1.081}
{"bond": "C16-H40", "length_angstrom": 1.091}
{"bond": "C16-H41", "length_angstrom": 1.091}
{"bond": "C17-H42", "length_angstrom": 1.092}
{"bond": "C17-H43", "length_angstrom": 1.092}
{"bond": "C18-H44", "length_angstrom": 1.094}
{"bond": "C19-H45", "length_angstrom": 1.088}
{"bond": "C19-H46", "length_angstrom": 1.089}
{"bond": "C19-H47", "length_angstrom": 1.091}
{"bond": "C20-H48", "length_angstrom": 1.094}
{"bond": "C21-H49", "length_angstrom": 1.095}
{"bond": "C22-H50", "length_angstrom": 1.089}
{"bond": "C22-H51", "length_angstrom": 1.090}
{"bond": "C22-H52", "length_angstrom": 1.087}
{"bond": "C23-H53", "length_angstrom": 1.090}
{"bond": "C23-H54", "length_angstrom": 1.091}
{"bond": "C23-H55", "length_angstrom": 1.091}

{"angle": "C1-C2-C3", "value_degrees": 116.6}
{"angle": "C2-C3-N4", "value_degrees": 115.8}
{"angle": "C2-C3-C16", "value_degrees": 110.1}
{"angle": "C2-C3-S24", "value_degrees": 102.6}
{"angle": "N4-C3-C16", "value_degrees": 110.8}
{"angle": "N4-C3-S24", "value_degrees": 109.4}
{"angle": "C16-C3-S24", "value_degrees": 107.6}
{"angle": "C3-N4-C5", "value_degrees": 116.5}
{"angle": "C3-N4-C6", "value_degrees": 114.6}
{"angle": "C5-N4-C6", "value_degrees": 112.0}
{"angle": "N4-C6-O7", "value_degrees": 114.9}
{"angle": "N4-C6-C8", "value_degrees": 108.8}
{"angle": "O7-C6-C8", "value_degrees": 107.9}
{"angle": "C6-C8-O9", "value_degrees": 118.4}

**CC[C@@]1(N(C)[C@H](O)C(=O)c2ccccc2)CC[C@@H](C)[C@H](C(C)C)S1**

{"bond": "C1-C2", "length_angstrom": 1.523}
{"bond": "C2-C3", "length_angstrom": 1.539}
{"bond": "C3-N4", "length_angstrom": 1.469}
{"bond": "N4-C5", "length_angstrom": 1.464}
{"bond": "N4-C6", "length_angstrom": 1.445}
{"bond": "C6-O7", "length_angstrom": 1.401}
{"bond": "C6-C8", "length_angstrom": 1.537}
{"bond": "C8=O9", "length_angstrom": 1.216}
{"bond": "C8-C10", "length_angstrom": 1.486}
{"bond": "C10:C11", "length_angstrom": 1.396}
{"bond": "C11:C12", "length_angstrom": 1.390}
{"bond": "C12:C13", "length_angstrom": 1.390}
{"bond": "C13:C14", "length_angstrom": 1.393}
{"bond": "C14:C15", "length_angstrom": 1.387}
{"bond": "C3-C16", "length_angstrom": 1.526}
{"bond": "C16-C17", "length_angstrom": 1.525}
{"bond": "C17-C18", "length_angstrom": 1.529}
{"bond": "C18-C19", "length_angstrom": 1.526}
{"bond": "C18-C20", "length_angstrom": 1.532}
{"bond": "C20-C21", "length_angstrom": 1.540}
{"bond": "C21-C22", "length_angstrom": 1.526}
{"bond": "C21-C23", "length_angstrom": 1.525}
{"bond": "C20-S24", "length_angstrom": 1.826}
{"bond": "S24-C3", "length_angstrom": 1.861}
{"bond": "C15:C10", "length_angstrom": 1.397}
{"bond": "C1-H25", "length_angstrom": 1.090}
{"bond": "C1-H26", "length_angstrom": 1.090}
{"bond": "C1-H27", "length_angstrom": 1.088}
{"bond": "C2-H28", "length_angstrom": 1.088}
{"bond": "C2-H29", "length_angstrom": 1.088}
{"bond": "C5-H30", "length_angstrom": 1.084}
{"bond": "C5-H31", "length_angstrom": 1.093}
{"bond": "C5-H32", "length_angstrom": 1.090}
{"bond": "C6-H33", "length_angstrom": 1.098}
{"bond": "O7-H34", "length_angstrom": 0.968}
{"bond": "C11-H35", "length_angstrom": 1.080}
{"bond": "C12-H36", "length_angstrom": 1.081}
{"bond": "C13-H37", "length_angstrom": 1.081}
{"bond": "C14-H38", "length_angstrom": 1.081}
{"bond": "C15-H39", "length_angstrom": 1.081}
{"bond": "C16-H40", "length_angstrom": 1.088}
{"bond": "C16-H41", "length_angstrom": 1.093}
{"bond": "C17-H42", "length_angstrom": 1.094}
{"bond": "C17-H43", "length_angstrom": 1.092}
{"bond": "C18-H44", "length_angstrom": 1.094}
{"bond": "C19-H45", "length_angstrom": 1.092}
{"bond": "C19-H46", "length_angstrom": 1.090}
{"bond": "C19-H47", "length_angstrom": 1.088}
{"bond": "C20-H48", "length_angstrom": 1.095}
{"bond": "C21-H49", "length_angstrom": 1.093}
{"bond": "C22-H50", "length_angstrom": 1.090}
{"bond": "C22-H51", "length_angstrom": 1.091}
{"bond": "C22-H52", "length_angstrom": 1.089}
{"bond": "C23-H53", "length_angstrom": 1.090}
{"bond": "C23-H54", "length_angstrom": 1.090}
{"bond": "C23-H55", "length_angstrom": 1.089}

{"angle": "C1-C2-C3", "value_degrees": 114.5}
{"angle": "C2-C3-N4", "value_degrees": 108.6}
{"angle": "C2-C3-C16", "value_degrees": 111.2}
{"angle": "C2-C3-S24", "value_degrees": 108.6}
{"angle": "N4-C3-C16", "value_degrees": 111.3}
{"angle": "N4-C3-S24", "value_degrees": 109.4}
{"angle": "C16-C3-S24", "value_degrees": 107.7}
{"angle": "C3-N4-C5", "value_degrees": 114.4}
{"angle": "C3-N4-C6", "value_degrees": 120.6}
{"angle": "C5-N4-C6", "value_degrees": 109.4}
{"angle": "N4-C6-O7", "value_degrees": 114.9}
{"angle": "N4-C6-C8", "value_degrees": 115.5}
{"angle": "O7-C6-C8", "value_degrees": 109.4}
{"angle": "C6-C8-O9", "value_degrees": 118.6}

**COc1ccn(C(C)C)c1**

{"bond": "C1-O2", "length_angstrom": 1.410}
{"bond": "O2-C3", "length_angstrom": 1.358}
{"bond": "C3:C4", "length_angstrom": 1.415}
{"bond": "C4:C5", "length_angstrom": 1.376}
{"bond": "C5:N6", "length_angstrom": 1.362}
{"bond": "N6-C7", "length_angstrom": 1.454}
{"bond": "C7-C8", "length_angstrom": 1.522}
{"bond": "C7-C9", "length_angstrom": 1.522}
{"bond": "N6:C10", "length_angstrom": 1.379}
{"bond": "C10:C3", "length_angstrom": 1.380}
{"bond": "C1-H11", "length_angstrom": 1.093}
{"bond": "C1-H12", "length_angstrom": 1.085}
{"bond": "C1-H13", "length_angstrom": 1.093}
{"bond": "C4-H14", "length_angstrom": 1.075}
{"bond": "C5-H15", "length_angstrom": 1.076}
{"bond": "C7-H16", "length_angstrom": 1.091}
{"bond": "C8-H17", "length_angstrom": 1.089}
{"bond": "C8-H18", "length_angstrom": 1.090}
{"bond": "C8-H19", "length_angstrom": 1.088}
{"bond": "C9-H20", "length_angstrom": 1.090}
{"bond": "C9-H21", "length_angstrom": 1.088}
{"bond": "C9-H22", "length_angstrom": 1.089}
{"bond": "C10-H23", "length_angstrom": 1.074}

{"angle": "C1-O2-C3", "value_degrees": 114.0}
{"angle": "O2-C3-C4", "value_degrees": 122.9}
{"angle": "O2-C3-C10", "value_degrees": 128.8}
{"angle": "C4-C3-C10", "value_degrees": 108.3}
{"angle": "C3-C4-C5", "value_degrees": 106.2}
{"angle": "C4-C5-N6", "value_degrees": 109.2}
{"angle": "C5-N6-C7", "value_degrees": 125.2}
{"angle": "C5-N6-C10", "value_degrees": 109.2}
{"angle": "C7-N6-C10", "value_degrees": 125.6}
{"angle": "N6-C7-C8", "value_degrees": 111.0}
{"angle": "N6-C7-C9", "value_degrees": 111.1}
{"angle": "C8-C7-C9", "value_degrees": 111.8}
{"angle": "N6-C10-C3", "value_degrees": 107.1}